Calculated conformers (isolated molecules, atoms numbered as in the SMILES, hydrogens last, ±0.004 eV):

**CCO[C@H]1[C@@H](P(C)C)OCC[C@@]1(N)O**

conformer,shape,ΔE (eV)
1,C1-C2-O3-C4 82°; C2-O3-C4-C5 104°; C4-C5-P6-C7 -172°; C11-C12-N13-H32 57°; C11-C12-O14-H34 75°; O3 on C4 axial; P6 on C5 equatorial; N13 on C12 axial; O14 on C12 equatorial; hydrogen bond O14-H···O3 2.13 Å,0.000
2,C1-C2-O3-C4 -82°; C2-O3-C4-C5 136°; C4-C5-P6-C7 88°; C11-C12-N13-H32 175°; C11-C12-O14-H34 63°; O3 on C4 axial; P6 on C5 equatorial; N13 on C12 axial; O14 on C12 equatorial,0.035
3,C1-C2-O3-C4 83°; C2-O3-C4-C5 101°; C4-C5-P6-C7 -73°; C11-C12-N13-H32 57°; C11-C12-O14-H34 74°; O3 on C4 axial; P6 on C5 equatorial; N13 on C12 axial; O14 on C12 equatorial; hydrogen bond O14-H···O3 2.13 Å,0.080
4,C1-C2-O3-C4 161°; C2-O3-C4-C5 -56°; C4-C5-P6-C7 -59°; C11-C12-N13-H32 56°; C11-C12-O14-H34 108°; O3 on C4 axial; P6 on C5 equatorial; N13 on C12 axial; O14 on C12 equatorial; hydrogen bond O14-H···O3 2.01 Å,0.098

**CCO[C@H]1[C@H](S(=O)(=O)Nc2cc[nH]c2)C[C@H](Cl)S[C@@]1(Cl)OC**

conformer,shape,ΔE (eV)
1,C1-C2-O3-C4 -173°; C2-O3-C4-C5 122°; C4-C5-S6-O7 55°; C5-S6-N9-C10 -85°; S6-N9-C10-C11 129°; O3 on C4 equatorial; S6 on C5 equatorial; Cl17 on C16 equatorial; Cl20 on C19 equatorial; O21 on C19 axial,0.000
2,C1-C2-O3-C4 166°; C2-O3-C4-C5 122°; C4-C5-S6-O7 -165°; C5-S6-N9-C10 -64°; S6-N9-C10-C11 -61°; O3 on C4 equatorial; S6 on C5 equatorial; Cl17 on C16 equatorial; Cl20 on C19 equatorial; O21 on C19 axial,0.043
3,C1-C2-O3-C4 -175°; C2-O3-C4-C5 130°; C4-C5-S6-O7 -168°; C5-S6-N9-C10 170°; S6-N9-C10-C11 132°; O3 on C4 equatorial; S6 on C5 equatorial; Cl17 on C16 equatorial; Cl20 on C19 equatorial; O21 on C19 axial; hydrogen bond N9-H···O3 2.07 Å,0.049
4,C1-C2-O3-C4 90°; C2-O3-C4-C5 107°; C4-C5-S6-O7 73°; C5-S6-N9-C10 90°; S6-N9-C10-C11 -142°; O3 on C4 equatorial; S6 on C5 equatorial; Cl17 on C16 equatorial; Cl20 on C19 equatorial; O21 on C19 axial,0.070
5,C1-C2-O3-C4 88°; C2-O3-C4-C5 106°; C4-C5-S6-O7 -63°; C5-S6-N9-C10 -57°; S6-N9-C10-C11 125°; O3 on C4 equatorial; S6 on C5 equatorial; Cl17 on C16 equatorial; Cl20 on C19 equatorial; O21 on C19 axial,0.107

**CCO[C@H]1[C@H](S(=O)(=O)Nc2cc[nH]c2)C[C@@H](Cl)S[C@]1(Cl)OC**

conformer,shape,ΔE (eV)
1,C1-C2-O3-C4 83°; C2-O3-C4-C5 94°; C4-C5-S6-O7 140°; C5-S6-N9-C10 59°; S6-N9-C10-C11 -139°; O3 on C4 axial; S6 on C5 axial; Cl17 on C16 equatorial; Cl20 on C19 equatorial; O21 on C19 axial; hydrogen bond N9-H···O21 2.29 Å,0.000
2,C1-C2-O3-C4 -176°; C2-O3-C4-C5 108°; C4-C5-S6-O7 -86°; C5-S6-N9-C10 57°; S6-N9-C10-C11 43°; O3 on C4 axial; S6 on C5 axial; Cl17 on C16 equatorial; Cl20 on C19 equatorial; O21 on C19 axial,0.016
3,C1-C2-O3-C4 81°; C2-O3-C4-C5 95°; C4-C5-S6-O7 37°; C5-S6-N9-C10 -73°; S6-N9-C10-C11 126°; O3 on C4 axial; S6 on C5 axial; Cl17 on C16 equatorial; Cl20 on C19 equatorial; O21 on C19 axial,0.054
4,C1-C2-O3-C4 -178°; C2-O3-C4-C5 103°; C4-C5-S6-O7 35°; C5-S6-N9-C10 -72°; S6-N9-C10-C11 -36°; O3 on C4 axial; S6 on C5 axial; Cl17 on C16 equatorial; Cl20 on C19 equatorial; O21 on C19 axial; hydrogen bond N9-H···O21 2.26 Å,0.075
5,C1-C2-O3-C4 -178°; C2-O3-C4-C5 83°; C4-C5-S6-O7 41°; C5-S6-N9-C10 -55°; S6-N9-C10-C11 -70°,0.126

**CCO[C@H]1[C@H](S(C)(=O)=O)SCC[C@]1(N)/N=C\Oc1nnon1**

conformer,shape,ΔE (eV)
1,C1-C2-O3-C4 -169°; C2-O3-C4-C5 133°; C4-C5-S6-C7 92°; C12-C13-N14-H37 180°; C12-C13-N15-C16 -66°; O3 on C4 equatorial; S6 on C5 equatorial; N14 on C13 axial; N15 on C13 equatorial,0.000
2,C1-C2-O3-C4 90°; C2-O3-C4-C5 103°; C4-C5-S6-C7 -174°; C12-C13-N14-H37 177°; C12-C13-N15-C16 142°; O3 on C4 equatorial; S6 on C5 equatorial; N14 on C13 axial; N15 on C13 equatorial,0.047
3,C1-C2-O3-C4 -174°; C2-O3-C4-C5 120°; C4-C5-S6-C7 -62°; C12-C13-N14-H37 -63°; C12-C13-N15-C16 73°; O3 on C4 equatorial; S6 on C5 equatorial; N14 on C13 axial; N15 on C13 equatorial,0.093
4,C1-C2-O3-C4 77°; C2-O3-C4-C5 82°; C4-C5-S6-C7 170°; C12-C13-N14-H37 173°; C12-C13-N15-C16 156°,0.104
5,C1-C2-O3-C4 -175°; C2-O3-C4-C5 124°; C4-C5-S6-C7 -161°; C12-C13-N14-H37 43°; C12-C13-N15-C16 68°; O3 on C4 equatorial; S6 on C5 equatorial; N14 on C13 axial; N15 on C13 equatorial; hydrogen bond N14-H···O3 2.23 Å,0.150

**CCO[C@H]1[C@@H](S(C)(=O)=O)SCC[C@]1(N)/N=C/Oc1nnon1**

conformer,shape,ΔE (eV)
1,C1-C2-O3-C4 -167°; C2-O3-C4-C5 131°; C4-C5-S6-C7 -156°; C12-C13-N14-H37 -52°; C12-C13-N15-C16 116°; O3 on C4 axial; S6 on C5 equatorial; N14 on C13 equatorial; N15 on C13 axial,0.000
2,C1-C2-O3-C4 178°; C2-O3-C4-C5 111°; C4-C5-S6-C7 -42°; C12-C13-N14-H37 -56°; C12-C13-N15-C16 148°; O3 on C4 equatorial; S6 on C5 axial; N14 on C13 axial; N15 on C13 equatorial; hydrogen bond N14-H···O8 1.97 Å,0.006
3,C1-C2-O3-C4 173°; C2-O3-C4-C5 61°; C4-C5-S6-C7 97°; C12-C13-N14-H37 170°; C12-C13-N15-C16 -114°; O3 on C4 equatorial; S6 on C5 axial; N14 on C13 axial; N15 on C13 equatorial,0.052
4,C1-C2-O3-C4 -176°; C2-O3-C4-C5 135°; C4-C5-S6-C7 85°; C12-C13-N14-H37 -53°; C12-C13-N15-C16 119°; O3 on C4 axial; S6 on C5 equatorial; N14 on C13 equatorial; N15 on C13 axial,0.059
5,C1-C2-O3-C4 -172°; C2-O3-C4-C5 115°; C4-C5-S6-C7 -64°; C12-C13-N14-H37 -44°; C12-C13-N15-C16 130°; O3 on C4 axial; S6 on C5 equatorial; N14 on C13 equatorial; N15 on C13 axial,0.159

**CCO[C@H]1[C@H](S)N(C(=O)N[C@]2(N)CCOCN2)C[C@@H]1C(F)(F)F**

conformer,shape,ΔE (eV)
1,C1-C2-O3-C4 -72°; C2-O3-C4-C5 96°; C4-C5-S6-H31 -178°; C5-N7-C8-O9 -163°; N7-C8-N10-C11 -171°; N10 on C11 axial; N12 on C11 equatorial,0.000
2,C1-C2-O3-C4 -71°; C2-O3-C4-C5 95°; C4-C5-S6-H31 177°; C5-N7-C8-O9 14°; N7-C8-N10-C11 -161°; N10 on C11 axial; N12 on C11 equatorial; hydrogen bond N12-H···O9 2.15 Å,0.067
3,C1-C2-O3-C4 -71°; C2-O3-C4-C5 95°; C4-C5-S6-H31 178°; C5-N7-C8-O9 14°; N7-C8-N10-C11 -167°; N10 on C11 axial; N12 on C11 equatorial; hydrogen bond N12-H···O9 2.30 Å,0.111
4,C1-C2-O3-C4 173°; C2-O3-C4-C5 78°; C4-C5-S6-H31 -71°; C5-N7-C8-O9 165°; N7-C8-N10-C11 -169°; hydrogen bond N12-H···O9 2.16 Å,0.259
5,C1-C2-O3-C4 179°; C2-O3-C4-C5 162°; C4-C5-S6-H31 -71°; C5-N7-C8-O9 160°; N7-C8-N10-C11 -173°; hydrogen bond N17-H···O9 2.22 Å,0.297